**Conformers, computed (isolated molecules, atoms numbered as in the SMILES, hydrogens last, from a machine-learned potential, ±0.004 eV)**

COc1cc(N(C)C)[nH]n1

conformer	shape	relative energy (eV)
1	C1-O2-C3-C4 180°; C4-C5-N6-C7 18°	0.000
2	C1-O2-C3-C4 -1°; C4-C5-N6-C7 -19°	0.130

C=C[C@H](O)C(=O)CS(C)(=O)=O

conformer	shape	relative energy (eV)
1	C1-C2-C3-O4 -7°; C2-C3-O4-H16 -61°; C2-C3-C5-O6 -45°; C3-C5-C7-S8 -86°; C5-C7-S8-C9 -64°; hydrogen bond O4-H···O10 1.97 Å	0.000
2	C1-C2-C3-O4 -129°; C2-C3-O4-H16 -122°; C2-C3-C5-O6 119°; C3-C5-C7-S8 -95°; C5-C7-S8-C9 -70°; hydrogen bond O4-H···O6 2.02 Å	0.020
3	C1-C2-C3-O4 -142°; C2-C3-O4-H16 -174°; C2-C3-C5-O6 -86°; C3-C5-C7-S8 95°; C5-C7-S8-C9 71°; hydrogen bond O4-H···O11 1.98 Å	0.028
4	C1-C2-C3-O4 -122°; C2-C3-O4-H16 -56°; C2-C3-C5-O6 -48°; C3-C5-C7-S8 -87°; C5-C7-S8-C9 -69°; hydrogen bond O4-H···O11 2.04 Å	0.051

CN(C)[C@H](O)/C=C\c1ccc(N)cc1

conformer	shape	relative energy (eV)
1	C1-N2-C4-O5 -62°; N2-C4-O5-H22 178°; N2-C4-C6-C7 -96°; C6-C7-C8-C9 -150°; C10-C11-N12-H27 -157°	0.000
2	C1-N2-C4-O5 -58°; N2-C4-O5-H22 -65°; N2-C4-C6-C7 -147°; C6-C7-C8-C9 -35°; C10-C11-N12-H27 27°	0.016
3	C1-N2-C4-O5 -165°; N2-C4-O5-H22 45°; N2-C4-C6-C7 -105°; C6-C7-C8-C9 -49°; C10-C11-N12-H27 -156°	0.030
4	C1-N2-C4-O5 -165°; N2-C4-O5-H22 46°; N2-C4-C6-C7 -102°; C6-C7-C8-C9 -50°; C10-C11-N12-H27 -26°	0.030
5	C1-N2-C4-O5 -164°; N2-C4-O5-H22 45°; N2-C4-C6-C7 -116°; C6-C7-C8-C9 -100°; C10-C11-N12-H27 156°	0.104

C#CCc1ccc(Cc2ccccc2)cc1

conformer	shape	relative energy (eV)
1	C2-C3-C4-C5 171°; C6-C7-C8-C9 -62°; C7-C8-C9-C10 128°	0.000
2	C2-C3-C4-C5 65°; C6-C7-C8-C9 -135°; C7-C8-C9-C10 -116°	0.020
3	C2-C3-C4-C5 98°; C6-C7-C8-C9 126°; C7-C8-C9-C10 -60°	0.022
4	C2-C3-C4-C5 95°; C6-C7-C8-C9 -58°; C7-C8-C9-C10 -59°	0.024
5	C2-C3-C4-C5 -105°; C6-C7-C8-C9 -70°; C7-C8-C9-C10 -37°	0.027

CC(C)/C(=C/N)C1CC1

conformer	shape	relative energy (eV)
1	C1-C2-C4-C5 -8°; C4-C5-N6-H18 -150°; C2-C4-C7-C8 -53°	0.000
2	C1-C2-C4-C5 -115°; C4-C5-N6-H18 23°; C2-C4-C7-C8 -142°	0.046
3	C1-C2-C4-C5 -118°; C4-C5-N6-H18 -18°; C2-C4-C7-C8 -137°	0.054
4	C1-C2-C4-C5 -116°; C4-C5-N6-H18 28°; C2-C4-C7-C8 138°	0.162
5	C1-C2-C4-C5 -16°; C4-C5-N6-H18 -153°; C2-C4-C7-C8 -143°	0.185

CC(C)/C(=C\N)C1CC1

conformer	shape	relative energy (eV)
1	C1-C2-C4-C5 -89°; C4-C5-N6-H18 155°; C2-C4-C7-C8 -79°	0.000
2	C1-C2-C4-C5 66°; C4-C5-N6-H18 -25°; C2-C4-C7-C8 -151°	0.078
3	C1-C2-C4-C5 -67°; C4-C5-N6-H18 25°; C2-C4-C7-C8 36°	0.087